# Bond dissociation enthalpies, calculated (gas phase, 298.15 K, ±0.5 kcal/mol)

## COCN(CF)C(=O)O

bond  radicals formed                            bond dissociation enthalpy (kcal/mol)
C-F   [CH2]N(COC)C(=O)O + fluorine atom ([F])    110.1
O-H   COCN(CF)C([O])=O + hydrogen atom ([H])     109.4
C-O   COCN([C]=O)CF + hydroxyl radical ([OH])    108.4
C-H   COCN([CH]F)C(=O)O + hydrogen atom ([H])    100.7
C-N   COC[N]CF + O=[C]O                          98.9
C-N   COC[N]C(=O)O + [CH2]F                      98.5
C-H   CO[CH]N(CF)C(=O)O + hydrogen atom ([H])    97.3
C-H   [CH2]OCN(CF)C(=O)O + hydrogen atom ([H])   97.2
C-N   [CH2]OC + O=C(O)[N]CF                      95.0
C-O   methoxy radical (C[O]) + [CH2]N(CF)C(=O)O  84.7
C-O   methyl radical ([CH3]) + [O]CN(CF)C(=O)O   84.6

## CC(=O)Oc1cnc(F)nc1

bond  radicals formed                               bond dissociation enthalpy (kcal/mol)
C-F   CC(=O)Oc1cn[c]nc1 + fluorine atom ([F])       129.4
C-H   CC(=O)Oc1[c]nc(F)nc1 + hydrogen atom ([H])    108.7
C-O   CC([O])=O + Fc1nc[c]cn1                       100.4
C-H   [CH2]C(=O)Oc1cnc(F)nc1 + hydrogen atom ([H])  98.6
C-C   methyl radical ([CH3]) + O=[C]Oc1cnc(F)nc1    96.0
C-O   acetyl radical (C[C]=O) + [O]c1cnc(F)nc1      78.0